## Reaction thermochemistry, computed (isolated molecules, 298.15 K, machine-learned potential, ±0.6 kcal/mol)

reaction,type,ΔH (kcal/mol),Gibbs energy of reaction (kcal/mol),log10 K
CCC(C)(C)NC(C)=O + chlorine (ClCl) -> CCC(C)(CCl)NC(C)=O + hydrogen chloride (Cl),chlorination of a saturated carbon,-28.5,-27.7,20.3
CCC(C)(C)NC(C)=O + chlorine (ClCl) -> CC(=O)NC(C)(C)C(C)Cl + hydrogen chloride (Cl),chlorination of a saturated carbon,-31.2,-30.1,22.0
CCC(C)(C)NC(C)=O + methane (C) -> ethane (CC) + CCC(C)NC(C)=O,exchange of groups with methane,4.4,2.8,-2.1
CCC(C)(C)NC(C)=O + methane (C) -> CC(=O)NC(C)C + propane (CCC),exchange of groups with methane,4.3,2.0,-1.4
CCC(C)(C)S + chlorine (ClCl) -> CC(C)(S)CCCl + hydrogen chloride (Cl),chlorination of a saturated carbon,-28.4,-28.2,20.7
CCC(C)(C)S + chlorine (ClCl) -> CC(Cl)C(C)(C)S + hydrogen chloride (Cl),chlorination of a saturated carbon,-31.0,-30.1,22.1
CCC(C)(C)S + methane (C) -> CC(C)S + propane (CCC),exchange of groups with methane,4.8,2.7,-2.0